## Calculated enthalpies of isomers (isolated molecules, 298.15 K, machine-learned potential, ±0.3 kcal/mol)

### C7H12

isomer: ΔH relative to the lowest isomer listed (kcal/mol)
CC[C@@H]1C=CCC1: 0.0
C=C/C=C/CCC: 12.2
CC[C@@H]1C=C(C)C1: 19.6
C/C=C/CC1CC1: 22.0
C#CC(C)(C)CC: 24.9
C#CC[C@@H](C)CC: 26.3
CC(C)(C)C1=CC1: 41.7
CC1=C[C@@H]1C(C)C: 41.8

### C9H9FN6O

COc1nccc(/N=C/n2cnc(CF)n2)n1: 0.0
COc1nccc(/N=C\n2cnc(CF)n2)n1: 5.6

### C11H17NO6S

COC(=O)CO[C@@H](C[C@H]1CO[C@@H](C#N)C1)S(C)(=O)=O: 0.0
COC(=O)CO[C@@H](C[C@@H]1CO[C@@H](C#N)C1)S(C)(=O)=O: 0.7
COC(=O)CO[C@@H](C[C@H]1CO[C@H](C#N)C1)S(C)(=O)=O: 0.9
COC(=O)CO[C@@H](C[C@@H]1CO[C@H](C#N)C1)S(C)(=O)=O: 1.0

### C5H5FS2

FCc1ccc(S)s1: 0.0
CSc1cscc1F: 2.7
CSc1ccc(F)s1: 5.8